Computed isomers (gas phase, 298.15 K):

C6H5NO2 (±0.19 kcal/mol):

isomer: ΔH relative to the lowest isomer listed (kcal/mol)
C#C/N=C/C=C/C(=O)O: 0.0
C#C/N=C\C=C\C(=O)O: 1.1
C#C/N=C/C=C\C(=O)O: 1.3
C#C/N=C\C=C/C(=O)O: 2.7

C3H5NO3 (±0.17 kcal/mol):

O=C1N[C@@H](O)[C@H]1O: 0.0
O=C1N[C@@H](O)[C@@H]1O: 1.9

C18H30N2O2P2 (±0.3 kcal/mol):

CNc1c(P(C)C)ccc2c1[C@@H](NO)[C@@H](C)C[C@]2(C(C)=O)P(C)C: 0.0
CNc1c(P(C)C)ccc2c1[C@@H](NO)[C@H](C)C[C@]2(C(C)=O)P(C)C: 0.3
CNc1c(P(C)C)ccc2c1[C@@H](NO)[C@H](C)C[C@@]2(C(C)=O)P(C)C: 0.9
CNc1c(P(C)C)ccc2c1[C@@H](NO)[C@@H](C)C[C@@]2(C(C)=O)P(C)C: 1.5

C12H24N4O3S (±0.3 kcal/mol):

NS(=O)(=O)[C@@H]1CCC[C@H]1CN[C@@H]1C[C@@H]2OCN[C@H]2CN1: 0.0
NS(=O)(=O)[C@@H]1CCC[C@@H]1CN[C@H]1C[C@H]2OCN[C@@H]2CN1: 0.2
NS(=O)(=O)[C@@H]1CCC[C@@H]1CN[C@@H]1C[C@@H]2OCN[C@H]2CN1: 0.3
NS(=O)(=O)[C@@H]1CCC[C@@H]1CN[C@H]1C[C@@H]2OCN[C@H]2CN1: 3.4

C6H6N2O3 (±0.2 kcal/mol):

N#CC/C=C/C(=O)C[N+](=O)[O-]: 0.0
N#CC/C=C\C(=O)C[N+](=O)[O-]: 1.2

C17H18N2O3S2 (±1 kcal/mol):

CS(=O)(=O)c1cc(CC[C@@H](O)Cc2ncns2)c2ccccc2c1: 0.0
CS[C@@H]1C[C@@H](OC(=O)[C@@H]2CCCc3ccccc32)c2snnc2O1: 16.6

C11H21F3OSi (±0.7 kcal/mol):

C[Si](C)(C)[C@@H]1CCCC[C@H](OC(F)(F)F)C1: 0.0
C[Si](C)(C)[C@@H]1CCCCC[C@@H]1OC(F)(F)F: 0.2

C4H10N2OSSi (±0.19 kcal/mol):

C[S@@](=O)[C@](N)(C#N)C[SiH3]: 0.0
C[S@@](=O)[C@@](N)(C#N)C[SiH3]: 0.2